**Isomers, calculated (isolated molecules, 298.15 K)**

C11H15NO (±1 kJ/mol)

isomer	enthalpy above the lowest of these (kJ/mol)
C=C[C@H](CC#N)OC/C=C/C1CC1	0.0
C=C[C@H](CC#N)OC/C=C\C1CC1	10.5

C12H15ClO (±1 kJ/mol)

isomer	enthalpy above the lowest of these (kJ/mol)
OCC[C@H]1Cc2ccccc2[C@H](Cl)C1	0.0
OCC[C@H]1Cc2ccccc2[C@@H](Cl)C1	3.8

C8H13NO (±0.8 kJ/mol)

isomer	enthalpy above the lowest of these (kJ/mol)
N#C[C@H]1CCCC[C@H](O)C1	0.0
N#C[C@H]1CCCC[C@@H](O)C1	3.2

C9H7FN2O (±2 kJ/mol)

isomer	enthalpy above the lowest of these (kJ/mol)
[N-]=[N+]=CC(=O)Cc1ccc(F)cc1	0.0
N#C/C(Cc1ccc(F)cc1)=N\O	46.5

C15H19ClF3NO2 (±1.3 kJ/mol)

isomer	enthalpy above the lowest of these (kJ/mol)
C[C@]1(N)CCC[C@H]([C@H](Oc2ccc(Cl)cc2)OC(F)(F)F)C1	0.0
C[C@]1(N)CCC[C@H]([C@@H](Oc2ccc(Cl)cc2)OC(F)(F)F)C1	2.1
C[C@]1(N)CCC[C@@H]([C@H](Oc2ccc(Cl)cc2)OC(F)(F)F)C1	5.7
C[C@]1(N)CCC[C@@H]([C@@H](Oc2ccc(Cl)cc2)OC(F)(F)F)C1	22.9

C8H11NO5 (±1 kJ/mol)

isomer	enthalpy above the lowest of these (kJ/mol)
CC(=O)N/C(O)=C\C(=O)COC(C)=O	0.0
CC(=O)N/C(O)=C/C(=O)COC(C)=O	7.9